**Geometry of CC(C)c1ccc(/C=N\O)cc1, C10H13NO (computed, gas phase, Å, at the energy minimum)**

Rotational constants (GHz): 2.395, 0.443, 0.406

25
CC(C)c1ccc(/C=N\O)cc1 C10H13NO
H -2.460 -1.820 -1.071
O 4.401 -0.140 -0.316
H 5.351 -0.272 -0.306
C -0.627 1.170 -0.840
H -1.846 -2.457 0.454
H -1.655 -0.868 2.503
H -2.122 0.822 2.325
C 3.060 1.317 -1.366
C 1.600 -0.249 0.029
H 2.451 -0.809 0.372
H 0.216 -1.448 1.116
H -3.354 -0.446 2.295
C 1.779 0.836 -0.842
C 0.643 1.536 -1.264
C -2.530 -1.732 0.013
H -2.898 0.373 0.007
C -2.190 -0.316 0.475
N 4.273 0.945 -1.190
H -1.488 1.728 -1.185
C 0.325 -0.605 0.446
H 0.761 2.376 -1.935
C -0.809 0.091 0.021
H 2.999 2.157 -2.048
H -3.542 -1.999 0.316
C -2.339 -0.191 1.990